**Electron affinities of radicals (calculated, isolated molecules, 298.15 K, ±0.5 kcal/mol)**

radical	anion	electron affinity (kcal/mol)
[NH]CCO	[NH-]CCO	29.0
NCC[O]	NCC[O-]	46.3
NCC[S]	NCC[S-]	50.5
[NH]CCc1ccc(N)cc1	[NH-]CCc1ccc(N)cc1	20.1
[NH]c1ccc(CCN)cc1	[NH-]c1ccc(CCN)cc1	38.5
[NH]c1ccc(CCC(=O)O)cc1	[NH-]c1ccc(CCC(=O)O)cc1	44.9
Nc1ccc(C[CH]C(=O)O)cc1	Nc1ccc(C[CH-]C(=O)O)cc1	42.0
Nc1ccc(CCC([O])=O)cc1	Nc1ccc(CCC(=O)[O-])cc1	79.7
[NH]c1ccc(CCF)cc1	[NH-]c1ccc(CCF)cc1	41.2
[NH]c1ccc(CCO)cc1	[NH-]c1ccc(CCO)cc1	41.4
Nc1ccc(CC[O])cc1	Nc1ccc(CC[O-])cc1	45.7
[O]C(=O)CCC1CCC1	O=C([O-])CCC1CCC1	78.1
O=C(O)[CH]CC1CCC1	O=C(O)[CH-]CC1CCC1	40.6